# Reaction enthalpies from bond strengths (computed, gas phase, 298.15 K, bond dissociation enthalpies in kJ/mol, from a machine-learned potential, ±2 kJ/mol)

O=C(CBr)OCCO + hydrogen bromide (Br) -> OCCBr + O=C(O)CBr; broken C-O in O=C(CBr)OCCO 382.3, Br-H in hydrogen bromide (Br) 364.7; formed C-Br in OCCBr 302.7, O-H in O=C(O)CBr 457.9; ΔH 747.0 - 760.6 = -13.6 kJ/mol

CC(=O)CC(O)C#N + bromine (BrBr) -> CC(=O)CC(O)(Br)C#N + hydrogen bromide (Br); broken C-H in CC(=O)CC(O)C#N 358.2, Br-Br in bromine (BrBr) 192.5; formed C-Br in CC(=O)CC(O)(Br)C#N 229.6, H-Br in hydrogen bromide (Br) 364.7; ΔH 550.7 - 594.3 = -43.6 kJ/mol

CC(C)C=CCC(C)C + hydrogen ([H][H]) -> C=CC(C)C + isobutane (CC(C)C); broken C-C in CC(C)C=CCC(C)C 423.2, H-H in hydrogen ([H][H]) 435.4; formed C-H in C=CC(C)C 464.3, C-H in isobutane (CC(C)C) 425.8; ΔH 858.6 - 890.1 = -31.5 kJ/mol